## Computed electron affinities of radicals (isolated molecules, 298.15 K, from a machine-learned potential, ±2 kJ/mol)

{"radical": "CC[C](N)C(N)=O", "anion": "CC[C-](N)C(N)=O", "electron_affinity_kj_per_mol": 81}
{"radical": "CC(=O)[C]1CC(C)CN1", "anion": "CC(=O)[C-]1CC(C)CN1", "electron_affinity_kj_per_mol": 83}
{"radical": "C#CC(C)CCC[NH]", "anion": "C#CC(C)CCC[NH-]", "electron_affinity_kj_per_mol": 87}
{"radical": "CC(C)C=C[NH]", "anion": "CC(C)C=C[NH-]", "electron_affinity_kj_per_mol": 113}
{"radical": "CC(=O)C1CC(C)C[N]1", "anion": "CC(=O)C1CC(C)C[N-]1", "electron_affinity_kj_per_mol": 114}
{"radical": "CCC([NH])C(N)=O", "anion": "CCC([NH-])C(N)=O", "electron_affinity_kj_per_mol": 146}
{"radical": "CC(=O)NC=CCO[O]", "anion": "CC(=O)NC=CCO[O-]", "electron_affinity_kj_per_mol": 173}
{"radical": "c1onc2c1CC[N]2", "anion": "c1onc2c1CC[N-]2", "electron_affinity_kj_per_mol": 174}
{"radical": "N#C[CH]N=CCC1CC1", "anion": "N#C[CH-]N=CCC1CC1", "electron_affinity_kj_per_mol": 176}
{"radical": "[CH2]C(=O)C1CC(C)CN1", "anion": "[CH2-]C(=O)C1CC(C)CN1", "electron_affinity_kj_per_mol": 202}
{"radical": "[CH2]C(=O)NC=CCOO", "anion": "[CH2-]C(=O)NC=CCOO", "electron_affinity_kj_per_mol": 213}
{"radical": "O=CN1CCC([S])OC1", "anion": "O=CN1CCC([S-])OC1", "electron_affinity_kj_per_mol": 265}
{"radical": "CC(=O)[N]C=CCOO", "anion": "CC(=O)[N-]C=CCOO", "electron_affinity_kj_per_mol": 279}
{"radical": "CP(C)C1=N[N]C=C1", "anion": "CP(C)c1cc[n-]n1", "electron_affinity_kj_per_mol": 288}
{"radical": "CCC(N)C([NH])=O", "anion": "CCC(N)C([NH-])=O", "electron_affinity_kj_per_mol": 291}
{"radical": "[C]#CC(C)CCCN", "anion": "[C-]#CC(C)CCCN", "electron_affinity_kj_per_mol": 301}